**Reaction enthalpies from bond strengths, calculated (gas phase, 298.15 K, bond dissociation enthalpies in kcal/mol, ±0.6 kcal/mol)**

O=C(O)c1cc(-c2ccccc2)ccn1 + ClCl (chlorine) → O=C(O)c1nccc(-c2ccccc2)c1Cl + Cl (hydrogen chloride): ΔH -20.7 kcal/mol
  broken: C-H in O=C(O)c1cc(-c2ccccc2)ccn1 115.5, Cl-Cl in ClCl (chlorine) 57.8
  formed: C-Cl in O=C(O)c1nccc(-c2ccccc2)c1Cl 91.0, H-Cl in Cl (hydrogen chloride) 103.0